Calculated isomers (gas phase, 298.15 K)

C7H11NO (±0.19 kcal/mol):

isomer: relative enthalpy (kcal/mol)
- C#CCC/C(=N/C)OC: 3.0
- C#CCC/C(=N\C)OC: 0.0

C12H15ClO (±0.6 kcal/mol):

- CC(C)/C=C/OCc1ccc(Cl)cc1: 24.3
- CC(C)/C=C(\O)Cc1ccc(Cl)cc1: 11.1
- CC(C)(C)C(=O)Cc1ccc(Cl)cc1: 0.0

C13H21ClN2S (±0.3 kcal/mol):

- Cl[C@H]1C[C@H](CC2CC2)[C@H](/C=N\[C@@H]2CNCS2)C1: 5.9
- Cl[C@H]1C[C@H](CC2CC2)[C@@H](/C=N\[C@H]2CNCS2)C1: 3.4
- Cl[C@H]1C[C@H](CC2CC2)[C@H](/C=N/[C@@H]2CNCS2)C1: 2.6
- Cl[C@H]1C[C@H](CC2CC2)[C@@H](/C=N/[C@H]2CNCS2)C1: 0.0

C7H10F3NO2 (±0.2 kcal/mol):

- C=C[C@H](O/C=C/CN)OC(F)(F)F: 0.4
- C=C[C@H](O/C=C\CN)OC(F)(F)F: 0.0

C6H10O2 (±0.18 kcal/mol):

- C#CC[C@H](O)[C@H](C)O: 0.2
- C#CC[C@H](O)[C@@H](C)O: 0.0

C7H13NO2 (±0.5 kcal/mol):

- C[C@@H]1CC[C@@H]([N+](=O)[O-])CC1: 55.5
- CCC/N=C(\CC=O)OC: 28.4
- NCOC(=O)CC1CCC1: 17.5
- COC(=O)[C@H]1CCC[C@@H]1N: 2.2
- CC(=O)OC(=N)CC(C)C: 0.0

C10H12O3 (±0.2 kcal/mol):

- CC(=O)C/C=C/OCc1ccco1: 0.6
- CC(=O)C/C=C\OCc1ccco1: 0.0

C14H17NS2 (±0.3 kcal/mol):

- C(=N/[C@]12CCSC[C@@H]1SCC2)/c1ccccc1: 8.8
- C(=N/[C@]12CCSC[C@H]1SCC2)/c1ccccc1: 8.4
- C(=N\[C@]12CCSC[C@H]1SCC2)/c1ccccc1: 0.7
- C(=N\[C@]12CCSC[C@@H]1SCC2)/c1ccccc1: 0.0